**Bond lengths and angles, computed (gas phase, atoms numbered as in the SMILES, hydrogens last)**

**CO[C@H]1C[C@H](C(=O)O)CCC1=O**

| bond | length (Å) |
| --- | --- |
| C1-O2 | 1.416 |
| O2-C3 | 1.417 |
| C3-C4 | 1.519 |
| C4-C5 | 1.524 |
| C5-C6 | 1.506 |
| C6=O7 | 1.203 |
| C6-O8 | 1.351 |
| C5-C9 | 1.535 |
| C9-C10 | 1.533 |
| C10-C11 | 1.508 |
| C11=O12 | 1.211 |
| C11-C3 | 1.527 |

| angle | value (degrees) |
| --- | --- |
| C1-O2-C3 | 112.3 |
| O2-C3-C4 | 107.4 |
| O2-C3-C11 | 110.0 |
| C4-C3-C11 | 109.3 |
| C3-C4-C5 | 110.8 |
| C4-C5-C6 | 110.7 |
| C4-C5-C9 | 111.0 |
| C6-C5-C9 | 109.6 |
| C5-C6-O7 | 126.0 |
| C5-C6-O8 | 111.6 |
| O7-C6-O8 | 122.4 |
| C5-C9-C10 | 111.0 |
| C9-C10-C11 | 109.8 |
| C10-C11-O12 | 123.7 |

**CO[C@H]1C[C@@H](C(=O)O)CCC1=O**

| bond | length (Å) |
| --- | --- |
| C1-O2 | 1.416 |
| O2-C3 | 1.395 |
| C3-C4 | 1.526 |
| C4-C5 | 1.533 |
| C5-C6 | 1.507 |
| C6=O7 | 1.202 |
| C6-O8 | 1.350 |
| C5-C9 | 1.522 |
| C9-C10 | 1.531 |
| C10-C11 | 1.511 |
| C11=O12 | 1.208 |
| C11-C3 | 1.528 |

| angle | value (degrees) |
| --- | --- |
| C1-O2-C3 | 113.2 |
| O2-C3-C4 | 107.9 |
| O2-C3-C11 | 113.8 |
| C4-C3-C11 | 109.2 |
| C3-C4-C5 | 111.2 |
| C4-C5-C6 | 109.6 |
| C4-C5-C9 | 111.0 |
| C6-C5-C9 | 111.1 |
| C5-C6-O7 | 125.8 |
| C5-C6-O8 | 111.6 |
| O7-C6-O8 | 122.6 |
| C5-C9-C10 | 110.5 |
| C9-C10-C11 | 110.3 |
| C10-C11-O12 | 123.2 |

**CO[C@H]1C[C@H](C(C)(C)C)CCC1=O**

| bond | length (Å) |
| --- | --- |
| C1-O2 | 1.415 |
| O2-C3 | 1.417 |
| C3-C4 | 1.522 |
| C4-C5 | 1.533 |
| C5-C6 | 1.549 |
| C6-C7 | 1.531 |
| C6-C8 | 1.529 |
| C6-C9 | 1.531 |
| C5-C10 | 1.532 |
| C10-C11 | 1.536 |
| C11-C12 | 1.504 |
| C12=O13 | 1.212 |
| C12-C3 | 1.525 |

| angle | value (degrees) |
| --- | --- |
| C1-O2-C3 | 112.2 |
| O2-C3-C4 | 107.6 |
| O2-C3-C12 | 110.3 |
| C4-C3-C12 | 109.3 |
| C3-C4-C5 | 112.0 |
| C4-C5-C6 | 113.2 |
| C4-C5-C10 | 108.8 |
| C6-C5-C10 | 113.8 |
| C5-C6-C7 | 109.6 |
| C5-C6-C8 | 112.4 |
| C5-C6-C9 | 109.6 |
| C7-C6-C8 | 108.8 |
| C7-C6-C9 | 107.4 |
| C8-C6-C9 | 108.8 |

**CO[C@H]1C[C@H](C(F)(F)F)CCC1=O**

| bond | length (Å) |
| --- | --- |
| C1-O2 | 1.417 |
| O2-C3 | 1.415 |
| C3-C4 | 1.520 |
| C4-C5 | 1.529 |
| C5-C6 | 1.508 |
| C6-F7 | 1.341 |
| C6-F8 | 1.339 |
| C6-F9 | 1.339 |
| C5-C10 | 1.528 |
| C10-C11 | 1.533 |
| C11-C12 | 1.508 |
| C12=O13 | 1.210 |
| C12-C3 | 1.527 |

| angle | value (degrees) |
| --- | --- |
| C1-O2-C3 | 112.4 |
| O2-C3-C4 | 107.3 |
| O2-C3-C12 | 110.0 |
| C4-C3-C12 | 109.5 |
| C3-C4-C5 | 110.4 |
| C4-C5-C6 | 110.4 |
| C4-C5-C10 | 111.1 |
| C6-C5-C10 | 110.8 |
| C5-C6-F7 | 112.2 |
| C5-C6-F8 | 111.7 |
| C5-C6-F9 | 111.7 |
| F7-C6-F8 | 107.0 |
| F7-C6-F9 | 107.0 |
| F8-C6-F9 | 107.0 |

**CO[C@H]1C[C@@H](C(F)(F)F)CCC1=O**

| bond | length (Å) |
| --- | --- |
| C1-O2 | 1.417 |
| O2-C3 | 1.394 |
| C3-C4 | 1.526 |
| C4-C5 | 1.527 |
| C5-C6 | 1.510 |
| C6-F7 | 1.339 |
| C6-F8 | 1.340 |
| C6-F9 | 1.339 |
| C5-C10 | 1.527 |
| C10-C11 | 1.530 |
| C11-C12 | 1.513 |
| C12=O13 | 1.208 |
| C12-C3 | 1.528 |

| angle | value (degrees) |
| --- | --- |
| C1-O2-C3 | 113.4 |
| O2-C3-C4 | 107.8 |
| O2-C3-C12 | 113.8 |
| C4-C3-C12 | 109.2 |
| C3-C4-C5 | 111.1 |
| C4-C5-C6 | 110.7 |
| C4-C5-C10 | 111.0 |
| C6-C5-C10 | 111.1 |
| C5-C6-F7 | 111.6 |
| C5-C6-F8 | 111.5 |
| C5-C6-F9 | 112.2 |
| F7-C6-F8 | 107.0 |
| F7-C6-F9 | 107.2 |
| F8-C6-F9 | 107.1 |

**CO[C@H]1C[C@H](C)CCC1=O**

| bond | length (Å) |
| --- | --- |
| C1-O2 | 1.414 |
| O2-C3 | 1.416 |
| C3-C4 | 1.521 |
| C4-C5 | 1.528 |
| C5-C6 | 1.521 |
| C5-C7 | 1.527 |
| C7-C8 | 1.534 |
| C8-C9 | 1.506 |
| C9=O10 | 1.212 |
| C9-C3 | 1.527 |

| angle | value (degrees) |
| --- | --- |
| C1-O2-C3 | 112.2 |
| O2-C3-C4 | 107.5 |
| O2-C3-C9 | 110.4 |
| C4-C3-C9 | 108.9 |
| C3-C4-C5 | 112.2 |
| C4-C5-C6 | 110.6 |
| C4-C5-C7 | 110.2 |
| C6-C5-C7 | 111.0 |
| C5-C7-C8 | 112.1 |
| C7-C8-C9 | 109.0 |
| C8-C9-O10 | 123.8 |
| C8-C9-C3 | 114.2 |
| O10-C9-C3 | 121.9 |